Tautomeric equilibria (computed, gas phase, 298.15 K, machine-learned potential, ±3 kJ/mol):

{"tautomer_a": "O=C(CC(CCO)C(=O)c1cnoc1)Nc1nnco1", "tautomer_b": "O=C(c1cnoc1)C(CCO)CC(O)=Nc1nnco1", "delta_h_a_to_b_kj_per_mol": 7, "delta_g_a_to_b_kj_per_mol": 12}
{"tautomer_a": "O=C(CC(CCO)C(=O)c1cnoc1)Nc1nnco1", "tautomer_b": "OCCC(C=C(O)N=c1[nH]nco1)=C(O)c1cnoc1", "delta_h_a_to_b_kj_per_mol": 116, "delta_g_a_to_b_kj_per_mol": 121}
{"tautomer_a": "O=C(CC(CCO)C(=O)c1cnoc1)Nc1nnco1", "tautomer_b": "O=C(CC(CCO)=C(O)c1cnoc1)Nc1nnco1", "delta_h_a_to_b_kj_per_mol": 37, "delta_g_a_to_b_kj_per_mol": 43}
{"tautomer_a": "O=C(CC(CCO)C(=O)c1cnoc1)Nc1nnco1", "tautomer_b": "O=C(CC(CCO)=C(O)c1cnoc1)N=c1[nH]nco1", "delta_h_a_to_b_kj_per_mol": 29, "delta_g_a_to_b_kj_per_mol": 38}
{"tautomer_a": "CC(=O)C(NC(=O)c1ccccc1)C(C)(C)C", "tautomer_b": "CC(=O)C(N=C(O)c1ccccc1)C(C)(C)C", "delta_h_a_to_b_kj_per_mol": 54, "delta_g_a_to_b_kj_per_mol": 57}
{"tautomer_a": "CC(=O)C(NC(=O)c1ccccc1)C(C)(C)C", "tautomer_b": "CC(O)=C(N=C(O)c1ccccc1)C(C)(C)C", "delta_h_a_to_b_kj_per_mol": 97, "delta_g_a_to_b_kj_per_mol": 99}
{"tautomer_a": "CC(=O)C(NC(=O)c1ccccc1)C(C)(C)C", "tautomer_b": "C=C(O)C(NC(=O)c1ccccc1)C(C)(C)C", "delta_h_a_to_b_kj_per_mol": 51, "delta_g_a_to_b_kj_per_mol": 52}
{"tautomer_a": "CC(=O)C(NC(=O)c1ccccc1)C(C)(C)C", "tautomer_b": "CC(O)=C(NC(=O)c1ccccc1)C(C)(C)C", "delta_h_a_to_b_kj_per_mol": 56, "delta_g_a_to_b_kj_per_mol": 61}
{"tautomer_a": "C=Cc1cccc(C(=O)CCC)c1", "tautomer_b": "C=Cc1cccc(C(O)=CCC)c1", "delta_h_a_to_b_kj_per_mol": 48, "delta_g_a_to_b_kj_per_mol": 48}
{"tautomer_a": "CC(C)CC(=O)Nc1cccc(C(C)C)c1", "tautomer_b": "CC(C)CC(O)=Nc1cccc(C(C)C)c1", "delta_h_a_to_b_kj_per_mol": 47, "delta_g_a_to_b_kj_per_mol": 47}
{"tautomer_a": "CC(C)CC(=O)Nc1cccc(C(C)C)c1", "tautomer_b": "CC(C)C=C(O)Nc1cccc(C(C)C)c1", "delta_h_a_to_b_kj_per_mol": 103, "delta_g_a_to_b_kj_per_mol": 102}